A molecule relaxed and distorted: calculated positions (Å); atoms in the order of the SMILES, hydrogens last

CO[C@@H]1O[C@@H]1CF

Relaxed:
atom x y z
C1 -1.935 -1.152 0.257
O2 -1.067 -0.026 0.314
C3 -0.230 0.014 -0.768
O4 0.900 -0.840 -0.745
C5 1.097 0.583 -0.598
C6 1.549 1.063 0.740
F7 2.935 1.045 0.787
H8 -2.596 -1.085 1.114
H9 -1.362 -2.077 0.301
H10 -2.526 -1.132 -0.661
H11 -0.739 0.046 -1.727
H12 1.584 1.050 -1.446
H13 1.225 2.091 0.903
H14 1.166 0.422 1.528

66.6 kcal/mol higher:
atom x y z
C1 -1.909 -1.198 0.347
O2 -1.094 -0.186 0.389
C3 -0.313 0.163 -0.788
O4 0.942 -0.851 -0.626
C5 1.082 0.690 -0.646
C6 1.547 1.023 0.833
F7 2.839 1.031 0.801
H8 -2.601 -1.057 1.054
H9 -1.369 -2.076 0.353
H10 -2.445 -1.157 -0.670
H11 -0.695 0.108 -1.729
H12 1.571 1.024 -1.494
H13 1.201 1.943 0.890
H14 1.082 0.490 1.544